Computed conformers of FC(F)Sc1nccc2nn(C/C=C/c3ccno3)cc12 (gas phase, atoms numbered as in the SMILES, hydrogens last, machine-learned potential, ±0.4 kJ/mol):

conformer: shape | relative energy (kJ/mol)
1: F1-C2-S4-C5 82°; C2-S4-C5-N6 4°; N10-N11-C12-C13 -85°; N11-C12-C13-C14 1°; C13-C14-C15-C16 -179° | 0.00
2: F1-C2-S4-C5 161°; C2-S4-C5-N6 -5°; N10-N11-C12-C13 -84°; N11-C12-C13-C14 2°; C13-C14-C15-C16 -179° | 0.28
3: F1-C2-S4-C5 -84°; C2-S4-C5-N6 -2°; N10-N11-C12-C13 147°; N11-C12-C13-C14 120°; C13-C14-C15-C16 179° | 3.26
4: F1-C2-S4-C5 -83°; C2-S4-C5-N6 -3°; N10-N11-C12-C13 -91°; N11-C12-C13-C14 -123°; C13-C14-C15-C16 180° | 4.20
5: F1-C2-S4-C5 85°; C2-S4-C5-N6 -1°; N10-N11-C12-C13 -87°; N11-C12-C13-C14 -122°; C13-C14-C15-C16 -179° | 4.36